## Bond dissociation enthalpy by substituent (computed, isolated molecules, 298.15 K, from a machine-learned potential, ±2 kJ/mol)

| substituent | molecule | product | bond dissociation enthalpy (kJ/mol) |
| --- | --- | --- | --- |
| phenyl | BrCCCCc1ccccc1 | Br[CH]CCCc1ccccc1 + [H] | 410.9 |
| nitrooxy | O=[N+]([O-])OCCCCBr | O=[N+]([O-])OCCC[CH]Br + [H] | 411.6 |
| phosphonooxy | O=P(O)(O)OCCCCBr | O=P(O)(O)OCCC[CH]Br + [H] | 411.7 |
| trifluoromethyl | FC(F)(F)CCCCBr | FC(F)(F)CCC[CH]Br + [H] | 411.8 |
| acetyl | CC(=O)CCCCBr | CC(=O)CCC[CH]Br + [H] | 411.9 |
| carbamoyl | NC(=O)CCCCBr | NC(=O)CCC[CH]Br + [H] | 411.9 |
| cyano | N#CCCCCBr | N#CCCC[CH]Br + [H] | 411.9 |
| cyclopropyl | BrCCCCC1CC1 | Br[CH]CCCC1CC1 + [H] | 411.9 |
| mercapto | SCCCCBr | SCCC[CH]Br + [H] | 412.0 |
| formyl | O=CCCCCBr | O=CCCC[CH]Br + [H] | 412.0 |
| nitrosooxy | O=NOCCCCBr | O=NOCCC[CH]Br + [H] | 412.1 |
| vinyl | C=CCCCCBr | C=CCCC[CH]Br + [H] | 412.3 |
| aminomethyl | NCCCCCBr | NCCCC[CH]Br + [H] | 412.3 |
| methylthio | CSCCCCBr | CSCCC[CH]Br + [H] | 412.6 |
| tert-butyl | CC(C)(C)CCCCBr | CC(C)(C)CCC[CH]Br + [H] | 412.6 |
| ethynyl | C#CCCCCBr | C#CCCC[CH]Br + [H] | 412.7 |
| isopropyl | CC(C)CCCCBr | CC(C)CCC[CH]Br + [H] | 412.7 |
| hydroxy | OCCCCBr | OCCC[CH]Br + [H] | 412.8 |
| chloro | ClCCCCBr | ClCCC[CH]Br + [H] | 412.8 |
| diazomethyl | [N-]=[N+]=CCCCCBr | [N-]=[N+]=CCCC[CH]Br + [H] | 412.8 |
| methoxy | COCCCCBr | COCCC[CH]Br + [H] | 412.8 |
| H | CCCCBr | CCC[CH]Br + [H] | 412.9 |
| fluoro | FCCCCBr | FCCC[CH]Br + [H] | 412.9 |
| methyl | CCCCCBr | CCCC[CH]Br + [H] | 412.9 |
| ethyl | CCCCCCBr | CCCCC[CH]Br + [H] | 412.9 |
| nitroamino | O=[N+]([O-])NCCCCBr | O=[N+]([O-])NCCC[CH]Br + [H] | 412.9 |
| bromo | BrCCCCBr | Br[CH]CCCBr + [H] | 413.0 |
| benzyl | BrCCCCCc1ccccc1 | Br[CH]CCCCc1ccccc1 + [H] | 413.1 |
| amino | NCCCCBr | NCCC[CH]Br + [H] | 413.1 |
| nitro | O=[N+]([O-])CCCCBr | O=[N+]([O-])CCC[CH]Br + [H] | 413.2 |
| hydroxymethyl | OCCCCCBr | OCCCC[CH]Br + [H] | 413.3 |
| acetoxy | CC(=O)OCCCCBr | CC(=O)OCCC[CH]Br + [H] | 413.4 |
| methylsulfonyl | CS(=O)(=O)CCCCBr | CS(=O)(=O)CCC[CH]Br + [H] | 413.8 |
| methoxycarbonyl | COC(=O)CCCCBr | COC(=O)CCC[CH]Br + [H] | 413.8 |
| carboxy | O=C(O)CCCCBr | O=C(O)CCC[CH]Br + [H] | 413.8 |
| dimethylamino | CN(C)CCCCBr | CN(C)CCC[CH]Br + [H] | 414.2 |
| acetamido | CC(=O)NCCCCBr | CC(=O)NCCC[CH]Br + [H] | 417.4 |
| sulfooxy | O=S(=O)(O)OCCCCBr | O=S(=O)(O)OCCC[CH]Br + [H] | 418.1 |

| substituent | molecule | product | bond dissociation enthalpy (kJ/mol) |
| --- | --- | --- | --- |
| vinyl | C=CCOCCc1ccccc1 | C=C[CH]OCCc1ccccc1 + [H] | 338.2 |
| formyl | O=CCOCCc1ccccc1 | O=C[CH]OCCc1ccccc1 + [H] | 346.7 |
| phenyl | c1ccc(CCOCc2ccccc2)cc1 | [CH](OCCc1ccccc1)c1ccccc1 + [H] | 352.7 |
| 4-methylphenyl | Cc1ccc(COCCc2ccccc2)cc1 | Cc1ccc([CH]OCCc2ccccc2)cc1 + [H] | 353.6 |
| acetyl | CC(=O)COCCc1ccccc1 | CC(=O)[CH]OCCc1ccccc1 + [H] | 354.4 |
| ethynyl | C#CCOCCc1ccccc1 | C#C[CH]OCCc1ccccc1 + [H] | 358.4 |
| cyano | N#CCOCCc1ccccc1 | N#C[CH]OCCc1ccccc1 + [H] | 368.1 |
| methoxycarbonyl | COC(=O)COCCc1ccccc1 | COC(=O)[CH]OCCc1ccccc1 + [H] | 368.5 |
| carboxy | O=C(O)COCCc1ccccc1 | O=C(O)[CH]OCCc1ccccc1 + [H] | 370.1 |
| carbamoyl | NC(=O)COCCc1ccccc1 | NC(=O)[CH]OCCc1ccccc1 + [H] | 379.7 |
| methylthio | CSCOCCc1ccccc1 | CS[CH]OCCc1ccccc1 + [H] | 389.2 |
| cyclopropyl | c1ccc(CCOCC2CC2)cc1 | [CH](OCCc1ccccc1)C1CC1 + [H] | 390.0 |
| nitro | O=[N+]([O-])COCCc1ccccc1 | O=[N+]([O-])[CH]OCCc1ccccc1 + [H] | 390.5 |
| dimethylamino | CN(C)COCCc1ccccc1 | CN(C)[CH]OCCc1ccccc1 + [H] | 392.4 |
| mercapto | SCOCCc1ccccc1 | S[CH]OCCc1ccccc1 + [H] | 394.2 |
| methyl | CCOCCc1ccccc1 | C[CH]OCCc1ccccc1 + [H] | 398.1 |
| carboxymethyl | O=C(O)CCOCCc1ccccc1 | O=C(O)C[CH]OCCc1ccccc1 + [H] | 398.2 |
| benzyl | c1ccc(CCOCCc2ccccc2)cc1 | [CH](Cc1ccccc1)OCCc1ccccc1 + [H] | 399.2 |
| trifluoromethyl | FC(F)(F)COCCc1ccccc1 | FC(F)(F)[CH]OCCc1ccccc1 + [H] | 399.5 |
| hydroxymethyl | OCCOCCc1ccccc1 | OC[CH]OCCc1ccccc1 + [H] | 399.8 |
| ethyl | CCCOCCc1ccccc1 | CC[CH]OCCc1ccccc1 + [H] | 400.1 |
| isopropyl | CC(C)COCCc1ccccc1 | CC(C)[CH]OCCc1ccccc1 + [H] | 400.2 |
| amino | NCOCCc1ccccc1 | N[CH]OCCc1ccccc1 + [H] | 400.6 |
| tert-butyl | CC(C)(C)COCCc1ccccc1 | CC(C)(C)[CH]OCCc1ccccc1 + [H] | 401.4 |
| H | COCCc1ccccc1 | [CH2]OCCc1ccccc1 + [H] | 402.7 |
| hydroxy | OCOCCc1ccccc1 | O[CH]OCCc1ccccc1 + [H] | 402.9 |
| chloro | ClCOCCc1ccccc1 | Cl[CH]OCCc1ccccc1 + [H] | 403.5 |
| acetamido | CC(=O)NCOCCc1ccccc1 | CC(=O)N[CH]OCCc1ccccc1 + [H] | 404.7 |
| aminomethyl | NCCOCCc1ccccc1 | NC[CH]OCCc1ccccc1 + [H] | 404.8 |
| bromo | BrCOCCc1ccccc1 | Br[CH]OCCc1ccccc1 + [H] | 405.7 |
| methylsulfonyl | CS(=O)(=O)COCCc1ccccc1 | CS(=O)(=O)[CH]OCCc1ccccc1 + [H] | 407.9 |
| methoxy | COCOCCc1ccccc1 | CO[CH]OCCc1ccccc1 + [H] | 410.4 |
| fluoro | FCOCCc1ccccc1 | F[CH]OCCc1ccccc1 + [H] | 415.0 |
| acetoxy | CC(=O)OCOCCc1ccccc1 | CC(=O)O[CH]OCCc1ccccc1 + [H] | 416.8 |